Bonds broken and formed, calculated (isolated molecules, 298.15 K, bond dissociation enthalpies in kcal/mol, ±0.7 kcal/mol)

CS(=O)(=O)c1nnnc2c3c(ncc12)CCCC3 + hydrogen chloride (Cl) -> CS(=O)(=O)c1nnnc2c3c(ncc12)CCCC3Cl + hydrogen ([H][H]): ΔH 15.0 kcal/mol
  broken: C-H in CS(=O)(=O)c1nnnc2c3c(ncc12)CCCC3 83.9, Cl-H in hydrogen chloride (Cl) 103.0
  formed: C-Cl in CS(=O)(=O)c1nnnc2c3c(ncc12)CCCC3Cl 67.8, H-H in hydrogen ([H][H]) 104.1